# Calculated conformers (gas phase, atoms numbered as in the SMILES, hydrogens last, machine-learned potential, ±0.4 kJ/mol)

## CC[C@H](CC[C@H]1CCC[C@@](CN)(S(N)(=O)=O)S1)c1nnns1

conformer	shape	energy above the lowest (kJ/mol)
1	C1-C2-C3-C4 -166°; C2-C3-C4-C5 -63°; C3-C4-C5-C6 173°; C4-C5-C6-C7 65°; C9-C10-C11-N12 164°; C5 on C6 equatorial; C11 on C10 axial; S13 on C10 equatorial; hydrogen bond N14-H···N12 2.18 Å	0.0
2	C1-C2-C3-C4 -177°; C2-C3-C4-C5 173°; C3-C4-C5-C6 174°; C4-C5-C6-C7 62°; C9-C10-C11-N12 54°; C5 on C6 equatorial; C11 on C10 axial; S13 on C10 equatorial; hydrogen bond N14-H···N12 2.12 Å	5.4
3	C1-C2-C3-C4 -176°; C2-C3-C4-C5 -180°; C3-C4-C5-C6 -54°; C4-C5-C6-C7 -176°; C9-C10-C11-N12 63°	8.2
4	C1-C2-C3-C4 -66°; C2-C3-C4-C5 177°; C3-C4-C5-C6 -176°; C4-C5-C6-C7 -175°; C9-C10-C11-N12 -170°; hydrogen bond N12-H···O16 2.25 Å	10.3
5	C1-C2-C3-C4 -67°; C2-C3-C4-C5 175°; C3-C4-C5-C6 172°; C4-C5-C6-C7 65°; C9-C10-C11-N12 -172°; C5 on C6 equatorial; C11 on C10 axial; S13 on C10 equatorial; hydrogen bond N12-H···O15 2.24 Å	10.7

## CS[C@H]1C[C@H](S)OC1=O

conformer	shape	energy above the lowest (kJ/mol)
1	C1-S2-C3-C4 -175°; C4-C5-S6-H17 169°	0.0
2	C1-S2-C3-C4 -175°; C4-C5-S6-H17 -49°	1.7
3	C1-S2-C3-C4 171°; C4-C5-S6-H17 -174°	3.0
4	C1-S2-C3-C4 -72°; C4-C5-S6-H17 -174°	5.5
5	C1-S2-C3-C4 65°; C4-C5-S6-H17 -174°	10.3

## O=C(CCF)C[C@H]1CO1

conformer	shape	energy above the lowest (kJ/mol)
1	O1-C2-C3-C4 -3°; C2-C3-C4-F5 179°; O1-C2-C6-C7 82°; C2-C6-C7-C8 -37°	0.0
2	O1-C2-C3-C4 4°; C2-C3-C4-F5 -179°; O1-C2-C6-C7 -88°; C2-C6-C7-C8 -142°	0.1
3	O1-C2-C3-C4 -137°; C2-C3-C4-F5 53°; O1-C2-C6-C7 -112°; C2-C6-C7-C8 -147°	1.3
4	O1-C2-C3-C4 -2°; C2-C3-C4-F5 -178°; O1-C2-C6-C7 -56°; C2-C6-C7-C8 -147°	2.1
5	O1-C2-C3-C4 -6°; C2-C3-C4-F5 179°; O1-C2-C6-C7 -7°; C2-C6-C7-C8 95°	2.2